Conformers of C=C[C@H](CN)OC(C)=O, computed (gas phase, atoms numbered as in the SMILES, hydrogens last, ±0.004 eV):

conformer: shape | ΔE (eV)
- 1: C1-C2-C3-C4 -109°; C2-C3-C4-N5 68°; C3-C4-N5-H16 65°; C2-C3-O6-C7 -155°; C3-O6-C7-C8 180° | 0.000
- 2: C1-C2-C3-C4 -126°; C2-C3-C4-N5 178°; C3-C4-N5-H16 67°; C2-C3-O6-C7 -84°; C3-O6-C7-C8 177° | 0.001
- 3: C1-C2-C3-C4 121°; C2-C3-C4-N5 -177°; C3-C4-N5-H16 -178°; C2-C3-O6-C7 -143°; C3-O6-C7-C8 -173° | 0.025
- 4: C1-C2-C3-C4 -111°; C2-C3-C4-N5 -58°; C3-C4-N5-H16 64°; C2-C3-O6-C7 -152°; C3-O6-C7-C8 179° | 0.032
- 5: C1-C2-C3-C4 -110°; C2-C3-C4-N5 -57°; C3-C4-N5-H16 -55°; C2-C3-O6-C7 -150°; C3-O6-C7-C8 -178° | 0.034